Distorted molecules: calculated positions (bohr), relaxed positions (bohr), forces (hartree/bohr, ±0.00018) and work on the way back, half of force times distance (hartree); atoms in the order of the SMILES, hydrogens last

NC(=O)[C@@H]1N[C@@H]1c1ccc(F)cc1

atom x y z x0 y0 z0 Fx Fy Fz work
N1 2.374 -2.411 3.078 2.406 -2.564 3.212 0.0165 -0.0390 -0.0202 0.0019
C2 1.300 -0.515 4.163 1.597 -0.338 4.159 0.1627 0.1486 0.0852 0.0371
O3 2.925 1.340 5.209 2.973 1.311 4.986 -0.0804 -0.0835 -0.0454 0.0043
C4 -1.266 0.042 4.397 -1.214 0.024 4.123 0.0189 -0.1063 -0.2106 0.0303
N5 -2.745 -1.856 2.960 -2.747 -1.938 2.903 -0.0955 0.0012 0.0413 -0.0011
C6 -2.731 0.615 1.817 -2.522 0.540 1.688 0.1306 -0.0767 -0.0407 0.0191
C7 -1.391 0.780 -0.864 -1.120 0.649 -0.749 0.0147 0.0033 0.0766 0.0062
C8 -1.343 -1.193 -2.449 -1.388 -1.256 -2.543 -0.0564 -0.0543 -0.0284 0.0043
C9 -0.095 -0.985 -4.841 -0.106 -1.132 -4.833 -0.2225 -0.2999 0.0678 0.0235
C10 1.201 0.715 -5.069 1.442 0.926 -5.279 0.2789 0.3359 -0.0871 0.0782
F11 2.799 0.996 -7.198 2.692 1.058 -7.484 -0.0180 -0.0120 0.0054 -0.0002
C12 1.676 2.766 -3.486 1.763 2.846 -3.533 0.0081 0.0475 0.0475 0.0011
C13 0.409 2.749 -1.190 0.467 2.689 -1.254 -0.0166 -0.0370 -0.0634 0.0027
H14 1.157 -3.654 2.520 1.141 -3.739 2.427 -0.0248 -0.0343 -0.0189 0.0025
H15 4.235 -2.947 2.885 4.266 -2.817 2.955 -0.0185 0.0257 0.0118 0.0018
H16 -1.850 0.952 5.726 -1.929 0.969 5.786 -0.0675 0.0983 0.1581 0.0082
H17 -4.638 -2.031 3.878 -4.431 -2.114 3.794 0.0542 -0.0042 -0.0236 0.0068
H18 -4.021 1.891 1.946 -4.142 1.784 1.828 -0.0912 0.0703 0.0194 0.0006
H19 -2.638 -2.921 -2.175 -2.591 -2.856 -2.129 0.0241 0.0307 0.0006 0.0016
H20 -0.069 -2.386 -6.253 -0.286 -2.589 -6.249 -0.0084 -0.0203 -0.0091 0.0030
H21 3.014 4.420 -3.875 3.009 4.403 -3.956 -0.0194 -0.0360 -0.0020 0.0004
H22 0.575 4.031 0.224 0.725 4.145 0.158 0.0107 0.0418 0.0358 0.0020

Sum of the work: 0.2345 hartree. Energy above the relaxed shape: 0.2178 hartree

C[S@@](=O)C[C@@H](F)[C@@H]1CO1

atom x y z x0 y0 z0 Fx Fy Fz work
C1 -1.683 -4.861 1.408 -1.619 -4.883 1.414 0.0246 0.0030 0.0190 0.0008
S2 -0.071 -3.836 -1.339 -0.063 -3.834 -1.410 -0.0049 0.0058 -0.0181 0.0006
O3 -2.078 -3.021 -3.166 -2.081 -3.010 -3.178 0.0082 -0.0028 0.0060 -0.0001
C4 1.344 -0.892 -0.194 1.336 -0.949 -0.204 -0.0068 -0.0275 -0.0243 0.0009
C5 -0.598 0.900 0.597 -0.611 0.981 0.592 -0.0011 0.0397 0.0184 0.0016
F6 -1.269 0.492 3.154 -1.239 0.538 3.123 0.0061 -0.0017 -0.0084 0.0002
C7 0.311 3.616 0.392 0.286 3.664 0.400 -0.0268 0.0094 0.0110 0.0006
C8 1.548 4.587 -1.907 1.560 4.636 -1.845 -0.0112 0.0168 0.0396 0.0016
O9 2.899 4.078 0.455 2.945 4.102 0.416 0.0103 0.0045 -0.0137 0.0006
H10 -3.058 -3.497 2.005 -3.003 -3.484 2.000 -0.0066 0.0056 0.0018 -0.0001
H11 -2.520 -6.630 0.929 -2.545 -6.650 0.926 -0.0073 -0.0117 -0.0032 0.0002
H12 -0.233 -5.150 2.907 -0.221 -5.194 2.890 -0.0114 0.0014 -0.0085 0.0000
H13 2.444 -0.277 -1.843 2.459 -0.255 -1.780 -0.0026 0.0008 0.0092 0.0003
H14 2.503 -1.360 1.353 2.615 -1.385 1.348 0.0211 -0.0033 0.0168 0.0012
H15 -2.311 0.768 -0.445 -2.341 0.745 -0.509 -0.0156 -0.0064 -0.0120 0.0007
H16 -0.862 4.945 1.578 -0.797 4.971 1.547 0.0128 -0.0143 -0.0154 0.0005
H17 1.266 6.572 -2.326 1.382 6.618 -2.305 0.0040 -0.0022 -0.0001 0.0002
H18 1.943 3.387 -3.428 1.941 3.384 -3.418 0.0074 -0.0169 -0.0182 -0.0001

Sum of the work: 0.0096 hartree. Energy above the relaxed shape: 0.0095 hartree

C=C/C=C(\Cl)C(=O)c1ccc(F)cc1

atom x y z x0 y0 z0 Fx Fy Fz work
C1 -6.808 3.097 -0.957 -6.727 3.179 -1.055 -0.0891 0.0895 -0.0178 0.0009
C2 -5.896 2.334 1.101 -5.764 2.125 1.038 0.0948 -0.0918 0.0349 0.0148
C3 -3.359 0.693 0.777 -3.406 0.743 1.008 -0.0295 0.0068 0.1053 0.0130
C4 -2.490 -0.319 3.229 -2.302 -0.381 3.003 0.0689 -0.0020 -0.1185 0.0199
Cl5 -3.585 -0.299 6.189 -3.660 -0.340 5.961 -0.0127 0.0044 0.0018 0.0002
C6 0.231 -1.869 2.923 0.034 -1.952 2.805 -0.0244 -0.0391 -0.0114 0.0047
O7 0.703 -3.749 4.139 0.405 -3.675 4.273 -0.0176 0.0088 0.0258 0.0047
C8 2.067 -1.518 0.731 1.883 -1.392 0.751 -0.1178 0.1766 0.1056 0.0230
C9 3.197 -3.306 -0.300 3.268 -3.412 -0.232 0.1023 -0.1372 -0.0718 0.0085
C10 5.228 -3.112 -2.068 5.097 -3.011 -2.061 -0.0148 0.0105 -0.0075 0.0015
C11 5.549 -0.668 -2.889 5.547 -0.556 -2.852 -0.0935 0.0129 0.0906 0.0025
F12 7.399 -0.065 -4.176 7.326 -0.150 -4.606 0.0810 0.0276 -0.0720 0.0114
C13 4.027 1.541 -1.859 4.244 1.494 -1.889 0.0293 -0.0509 0.0329 0.0039
C14 2.428 1.145 0.409 2.388 1.058 -0.082 0.0687 -0.0235 -0.1343 0.0326
H15 -8.303 4.562 -0.766 -8.486 4.212 -1.008 -0.0002 -0.0184 -0.0087 0.0043
H16 -6.120 2.921 -2.714 -5.769 3.026 -2.855 0.0307 -0.0110 -0.0576 0.0089
H17 -6.917 2.360 2.848 -6.743 2.293 2.823 0.0083 0.0063 0.0101 0.0004
H18 -2.254 0.619 -1.099 -2.455 0.565 -0.796 -0.0209 -0.0021 0.0397 0.0082
H19 2.977 -5.212 0.324 2.895 -5.293 0.468 -0.0139 -0.0079 0.0087 0.0015
H20 6.399 -4.738 -2.784 6.176 -4.546 -2.862 -0.0173 0.0215 0.0118 0.0035
H21 4.975 3.226 -2.567 4.686 3.375 -2.544 -0.0171 0.0080 0.0060 0.0031
H22 1.305 2.723 0.810 1.369 2.640 0.706 -0.0153 0.0110 0.0266 -0.0023

Sum of the work: 0.1691 hartree. Energy above the relaxed shape: 0.1746 hartree